Proton affinities (calculated, gas phase, 298.15 K, ±0.5 kcal/mol)

CC=NCN(C)C

{"ion_formed": "CC=NC[NH+](C)C", "atom": "N", "proton_affinity_kcal_per_mol": 231.6}
{"ion_formed": "CC=[NH+]CN(C)C", "atom": "N", "proton_affinity_kcal_per_mol": 226.7}

CC=NCOC(C)=O

{"ion_formed": "CC=[NH+]COC(C)=O", "atom": "N", "proton_affinity_kcal_per_mol": 222.8}
{"ion_formed": "CC=NC[OH+]C(C)=O", "atom": "O", "proton_affinity_kcal_per_mol": 185.1}

CCC=NC

{"ion_formed": "CCC=[NH+]C", "atom": "N", "proton_affinity_kcal_per_mol": 224.4}

CCC=NCBr

{"ion_formed": "CCC=[NH+]CBr", "atom": "N", "proton_affinity_kcal_per_mol": 218.1}

CCC=NCC(F)(F)F

{"ion_formed": "CCC=[NH+]CC(F)(F)F", "atom": "N", "proton_affinity_kcal_per_mol": 215.7}

CCC=NCC(N)=O

{"ion_formed": "CCC=[NH+]CC(N)=O", "atom": "N", "proton_affinity_kcal_per_mol": 225.2}
{"ion_formed": "CCC=NCC(N)=[OH+]", "atom": "O", "proton_affinity_kcal_per_mol": 217.7}

CCC=NCC1CC1

{"ion_formed": "CCC=[NH+]CC1CC1", "atom": "N", "proton_affinity_kcal_per_mol": 229.1}

CCC=NCCC(C)=O

{"ion_formed": "CCC=[NH+]CCC(C)=O", "atom": "N", "proton_affinity_kcal_per_mol": 233.3}

CCC=NCCF

{"ion_formed": "CCC=[NH+]CCF", "atom": "N", "proton_affinity_kcal_per_mol": 223.8}

CCC=NC[SiH3]

{"ion_formed": "CCC=[NH+]C[SiH3]", "atom": "N", "proton_affinity_kcal_per_mol": 224.8}

CCCN=CC1CC1

{"ion_formed": "CCC[NH+]=CC1CC1", "atom": "N", "proton_affinity_kcal_per_mol": 231.6}

CCCN=CCC(=O)O

{"ion_formed": "CCC[NH+]=CCC(=O)O", "atom": "N", "proton_affinity_kcal_per_mol": 227.3}